## Bonds broken and formed (computed, gas phase, 298.15 K, bond dissociation enthalpies in kcal/mol, ±0.4 kcal/mol)

C1COOC1 + ClCl → ClC1COOC1 + Cl
Broken: C-H in C1COOC1 100.1, Cl-Cl in ClCl 57.8
Formed: C-Cl in ClC1COOC1 83.2, H-Cl in Cl 103.0
ΔH = 157.9 - 186.2 = -28.3 kcal/mol